Computed tautomeric equilibria (isolated molecules, 298.15 K, machine-learned potential, ±0.4 kcal/mol)

tautomer A	tautomer B	ΔH (A to B) (kcal/mol)	ΔG (A to B) (kcal/mol)	B at equilibrium (%)
C=CC(OC)OC(C)=O	C=CC(OC)OC(=C)O	25.9	27.2	<1
C=CCOC(=O)CBr	C=CCOC(O)=CBr	23.1	23.3	<1
C=CCOC(=O)CC#N	C=CCOC(O)=CC#N	16.7	17.1	<1
C=CCOC(=O)CCC	C=CCOC(O)=CCC	25.8	25.2	<1